## Proton affinities (calculated, isolated molecules, 298.15 K, from a machine-learned potential, ±0.02 eV)

### CS(=O)(=O)c1ccccc1-c1ccccc1

ion formed: atom; proton affinity (eV)
CS(=O)(=[OH+])c1ccccc1-c1ccccc1: O; 8.816

### CS(=O)(=O)c1ccccc1Br

CS(=O)(=[OH+])c1ccccc1Br: O; 8.545